Calculated bonds broken and formed (gas phase, 298.15 K, bond dissociation enthalpies in kJ/mol, machine-learned potential, ±2 kJ/mol)

O=C(CCl)OC[N+](=O)[O-] + O (water) -> O=C(O)CCl + O=[N+]([O-])CO: ΔH -1.8 kJ/mol
  broken: C-O in O=C(CCl)OC[N+](=O)[O-] 404.4, O-H in O (water) 496.4
  formed: C-O in O=C(O)CCl 449.1, O-H in O=[N+]([O-])CO 453.5

O=C(CF)OCC(F)(F)F + N (ammonia) -> NCC(=O)OCC(F)(F)F + F (hydrogen fluoride): ΔH -32.6 kJ/mol
  broken: C-F in O=C(CF)OCC(F)(F)F 434.7, N-H in N (ammonia) 448.6
  formed: C-N in NCC(=O)OCC(F)(F)F 345.6, F-H in F (hydrogen fluoride) 570.3